Calculated acidities (isolated molecules, 298.15 K, ±0.4 kcal/mol):

**C#CCCC(C)OC**

ion formed: atom; deprotonation enthalpy (kcal/mol)
[C-]#CCCC(C)OC: C; 378.2

**CCC(Cl)OC(C)=O**

[CH2-]C(=O)OC(Cl)CC: C; 360.6

**C#CC(C)=CF**

[C-]#CC(C)=CF: C; 371.5

**OC=CS**

OC=C[S-]: S; 339.0
[O-]C=CS: O; 348.3